Vibrations, calculated (isolated molecules, harmonic)

**CN(C)[C@@H]1C[C@@H](NO)[C@H]1N, C6H15N3O**

Harmonic vibrations (cm^-1): 80, 96, 153, 188, 210, 237, 264, 270, 295, 321, 323, 357, 376, 435, 494, 509, 603, 733, 793, 807, 858, 897, 926, 958, 980, 1039, 1067, 1076, 1095, 1099, 1124, 1157, 1180, 1185, 1212, 1232, 1258, 1262, 1269, 1301, 1317, 1352, 1373, 1382, 1424, 1439, 1466, 1477, 1492, 1501, 1505, 1506, 1517, 1658, 2934, 2939, 2948, 3065, 3072, 3076, 3077, 3085, 3121, 3125, 3139, 3463, 3511, 3604, 3846
Zero-point energy: 6.083 eV
Entropy at 298.15 K (vibrations below 60 cm^-1 counted as 60): 422.9 J/(mol K)
Rotational constants (GHz): 2.253, 0.901, 0.771

**O=C(O)[C@@]1(O)CCCC[C@H]1O[C@@H]1C[C@@H]2OCCC[C@@H]2S1, C14H22O5S**

Harmonic vibrations (cm^-1): 21, 28, 40, 47, 75, 112, 136, 157, 187, 201, 240, 250, 279, 293, 304, 334, 356, 369, 382, 386, 408, 436, 442, 455, 481, 500, 539, 551, 587, 597, 619, 638, 677, 720, 753, 775, 778, 814, 822, 860, 868, 894, 912, 928, 933, 940, 954, 975, 1012, 1023, 1043, 1053, 1058, 1068, 1077, 1086, 1109, 1127, 1146, 1156, 1163, 1166, 1191, 1196, 1203, 1215, 1242, 1246, 1259, 1272, 1282, 1307, 1311, 1315, 1336, 1340, 1348, 1354, 1357, 1374, 1378, 1386, 1389, 1391, 1393, 1400, 1414, 1416, 1454, 1478, 1482, 1483, 1486, 1495, 1502, 1506, 1519, 1788, 2998, 3029, 3036, 3037, 3041, 3045, 3050, 3055, 3056, 3071, 3080, 3084, 3086, 3089, 3092, 3098, 3106, 3110, 3113, 3133, 3752, 3754
Zero-point energy: 9.780 eV
Entropy at 298.15 K (vibrations below 60 cm^-1 counted as 60): 575.6 J/(mol K)
Rotational constants (GHz): 0.556, 0.205, 0.187

**O=C(O)[C@@]1(O)CCCC[C@H]1O[C@@H]1C[C@H]2OCCC[C@H]2S1, C14H22O5S**

Harmonic vibrations (cm^-1): 22, 35, 50, 81, 94, 130, 140, 149, 182, 204, 229, 245, 286, 297, 312, 340, 347, 362, 385, 395, 423, 455, 482, 489, 499, 506, 522, 593, 614, 618, 666, 687, 722, 740, 748, 774, 791, 815, 852, 859, 871, 891, 904, 911, 932, 950, 960, 989, 998, 1002, 1042, 1059, 1067, 1073, 1078, 1085, 1103, 1116, 1126, 1147, 1162, 1173, 1191, 1209, 1212, 1236, 1256, 1264, 1277, 1292, 1296, 1301, 1306, 1328, 1337, 1346, 1350, 1357, 1368, 1372, 1379, 1384, 1395, 1397, 1399, 1412, 1418, 1441, 1466, 1479, 1480, 1485, 1487, 1491, 1496, 1506, 1510, 1816, 2979, 2987, 3022, 3025, 3042, 3044, 3047, 3049, 3052, 3053, 3060, 3071, 3083, 3086, 3091, 3097, 3104, 3104, 3116, 3119, 3520, 3695
Zero-point energy: 9.793 eV
Entropy at 298.15 K (vibrations below 60 cm^-1 counted as 60): 567.7 J/(mol K)
Rotational constants (GHz): 0.679, 0.175, 0.154

**Nc1nsc(NC(F)(F)F)c1OC(F)(F)F, C5H3F6N3OS**

Harmonic vibrations (cm^-1): 33, 36, 56, 64, 89, 114, 159, 181, 249, 296, 306, 324, 353, 370, 421, 444, 498, 514, 529, 545, 567, 593, 612, 638, 643, 661, 685, 722, 739, 768, 837, 875, 915, 1008, 1137, 1171, 1192, 1215, 1251, 1254, 1304, 1318, 1335, 1486, 1508, 1555, 1638, 1666, 3579, 3588, 3690
Zero-point energy: 2.835 eV
Entropy at 298.15 K (vibrations below 60 cm^-1 counted as 60): 509.7 J/(mol K)
Rotational constants (GHz): 0.674, 0.357, 0.260

**O=CC/C=C/O, C4H6O2**

Harmonic vibrations (cm^-1): 58, 87, 210, 287, 380, 448, 465, 566, 821, 847, 947, 968, 1071, 1110, 1145, 1211, 1275, 1306, 1343, 1408, 1414, 1468, 1721, 1782, 2922, 3040, 3111, 3150, 3202, 3822
Zero-point energy: 2.578 eV
Entropy at 298.15 K (vibrations below 60 cm^-1 counted as 60): 342.5 J/(mol K)
Rotational constants (GHz): 15.359, 1.391, 1.359

**O=C(CO)CCCl, C4H7ClO2**

Harmonic vibrations (cm^-1): 22, 80, 145, 203, 292, 345, 402, 418, 502, 651, 692, 833, 853, 987, 1022, 1030, 1112, 1156, 1207, 1224, 1270, 1313, 1332, 1396, 1459, 1468, 1487, 1490, 1777, 2999, 3034, 3045, 3103, 3111, 3173, 3730
Zero-point energy: 2.998 eV
Entropy at 298.15 K (vibrations below 60 cm^-1 counted as 60): 372.1 J/(mol K)
Rotational constants (GHz): 3.956, 1.140, 1.054